Calculated conformers (gas phase, atoms numbered as in the SMILES, hydrogens last, from a machine-learned potential, ±0.4 kJ/mol):

**CN1[C@@H](F)C[C@@](O)(NN)N[C@@]2([Si](C)(C)CP(C)C)[C@@H]([N+](=O)[O-])[C@@]12N**

{"conformer": "1", "shape": "C5-C6-O7-H31 62°; C5-C6-N8-N9 -68°; C6-N8-N9-H33 136°; N10-C11-Si12-C13 151°; C11-Si12-C15-P16 -59°; hydrogen bond N10-H···O21 1.95 Å", "relative_energy_kj_per_mol": 0.00}
{"conformer": "2", "shape": "C5-C6-O7-H31 157°; C5-C6-N8-N9 -170°; C6-N8-N9-H33 156°; N10-C11-Si12-C13 -92°; C11-Si12-C15-P16 -177°; hydrogen bond N10-H···O21 1.98 Å", "relative_energy_kj_per_mol": 8.11}
{"conformer": "3", "shape": "C5-C6-O7-H31 167°; C5-C6-N8-N9 87°; C6-N8-N9-H33 151°; N10-C11-Si12-C13 155°; C11-Si12-C15-P16 62°; hydrogen bond N10-H···O21 2.01 Å", "relative_energy_kj_per_mol": 10.57}
{"conformer": "4", "shape": "C5-C6-O7-H31 -165°; C5-C6-N8-N9 -60°; C6-N8-N9-H33 154°; N10-C11-Si12-C13 32°; C11-Si12-C15-P16 -174°; hydrogen bond N10-H···O22 1.96 Å", "relative_energy_kj_per_mol": 11.03}
{"conformer": "5", "shape": "C5-C6-O7-H31 80°; C5-C6-N8-N9 -65°; C6-N8-N9-H33 93°; N10-C11-Si12-C13 139°; C11-Si12-C15-P16 174°", "relative_energy_kj_per_mol": 18.91}

**CN1[C@@H](F)C[C@@](O)(NN)N[C@@]2([Si](C)(C)CP(C)C)[C@H]([N+](=O)[O-])[C@@]12N**

{"conformer": "1", "shape": "C5-C6-O7-H31 87°; C5-C6-N8-N9 -65°; C6-N8-N9-H33 -146°; N10-C11-Si12-C13 151°; C11-Si12-C15-P16 -82°; hydrogen bond N24-H···O22 2.22 Å", "relative_energy_kj_per_mol": 0.00}
{"conformer": "2", "shape": "C5-C6-O7-H31 176°; C5-C6-N8-N9 85°; C6-N8-N9-H33 152°; N10-C11-Si12-C13 157°; C11-Si12-C15-P16 167°", "relative_energy_kj_per_mol": 0.38}
{"conformer": "3", "shape": "C5-C6-O7-H31 174°; C5-C6-N8-N9 85°; C6-N8-N9-H33 -86°; N10-C11-Si12-C13 159°; C11-Si12-C15-P16 179°; hydrogen bond N24-H···O22 2.16 Å", "relative_energy_kj_per_mol": 1.33}
{"conformer": "4", "shape": "C5-C6-O7-H31 96°; C5-C6-N8-N9 166°; C6-N8-N9-H33 -88°; N10-C11-Si12-C13 37°; C11-Si12-C15-P16 -170°; hydrogen bond N24-H···O22 2.13 Å", "relative_energy_kj_per_mol": 2.13}
{"conformer": "5", "shape": "C5-C6-O7-H31 172°; C5-C6-N8-N9 -168°; C6-N8-N9-H33 108°; N10-C11-Si12-C13 157°; C11-Si12-C15-P16 -165°", "relative_energy_kj_per_mol": 21.77}

**CN1[C@@H](N)CC[C@@H](Cl)[C@@]2([Si](C)(C)C)C[C@@H]12**

{"conformer": "1", "shape": "N2-C3-N4-H20 -177°; C7-C9-Si10-C11 53°", "relative_energy_kj_per_mol": 0.00}
{"conformer": "2", "shape": "N2-C3-N4-H20 60°; C7-C9-Si10-C11 -74°", "relative_energy_kj_per_mol": 5.46}
{"conformer": "3", "shape": "N2-C3-N4-H20 176°; C7-C9-Si10-C11 -153°", "relative_energy_kj_per_mol": 7.08}
{"conformer": "4", "shape": "N2-C3-N4-H20 -159°; C7-C9-Si10-C11 -72°", "relative_energy_kj_per_mol": 13.35}
{"conformer": "5", "shape": "N2-C3-N4-H20 59°; C7-C9-Si10-C11 48°", "relative_energy_kj_per_mol": 18.63}

**CN1[C@@H](N)CC[C@@H](Cl)[C@]2([Si](C)(C)C)C[C@@H]12**

{"conformer": "1", "shape": "N2-C3-N4-H20 -55°; C7-C9-Si10-C11 155°", "relative_energy_kj_per_mol": 0.00}
{"conformer": "2", "shape": "N2-C3-N4-H20 61°; C7-C9-Si10-C11 28°", "relative_energy_kj_per_mol": 10.10}

**CN1[C@@H]([C@@H](O)c2ccc(S)cc2CO)CC[C@@H]1N**

{"conformer": "1", "shape": "N2-C3-C4-O5 51°; C3-C4-O5-H24 -36°; C3-C4-C6-C7 -107°; C8-C9-S10-H27 -6°; C11-C12-C13-O14 90°; hydrogen bond O5-H···N2 2.09 Å", "relative_energy_kj_per_mol": 0.00}
{"conformer": "2", "shape": "N2-C3-C4-O5 57°; C3-C4-O5-H24 -43°; C3-C4-C6-C7 -98°; C8-C9-S10-H27 -4°; C11-C12-C13-O14 -108°; hydrogen bond O5-H···N2 2.19 Å", "relative_energy_kj_per_mol": 5.39}
{"conformer": "3", "shape": "N2-C3-C4-O5 -79°; C3-C4-O5-H24 64°; C3-C4-C6-C7 89°; C8-C9-S10-H27 -5°; C11-C12-C13-O14 -138°; hydrogen bond O5-H···O14 1.80 Å; hydrogen bond O14-H···N2 1.73 Å", "relative_energy_kj_per_mol": 6.64}
{"conformer": "4", "shape": "N2-C3-C4-O5 49°; C3-C4-O5-H24 -36°; C3-C4-C6-C7 73°; C8-C9-S10-H27 178°; C11-C12-C13-O14 -5°; hydrogen bond O5-H···N2 2.07 Å", "relative_energy_kj_per_mol": 15.48}

**CN1[C@@H]([C@H](O)c2ccc(S)cc2CO)CC[C@@H]1N**

{"conformer": "1", "shape": "N2-C3-C4-O5 -164°; C3-C4-O5-H24 57°; C3-C4-C6-C7 89°; C8-C9-S10-H27 -177°; C11-C12-C13-O14 -92°; hydrogen bond O14-H···N2 1.82 Å", "relative_energy_kj_per_mol": 0.00}
{"conformer": "2", "shape": "N2-C3-C4-O5 49°; C3-C4-O5-H24 -37°; C3-C4-C6-C7 104°; C8-C9-S10-H27 173°; C11-C12-C13-O14 109°; hydrogen bond O5-H···N2 2.09 Å", "relative_energy_kj_per_mol": 3.30}
{"conformer": "3", "shape": "N2-C3-C4-O5 48°; C3-C4-O5-H24 -36°; C3-C4-C6-C7 104°; C8-C9-S10-H27 -178°; C11-C12-C13-O14 109°; hydrogen bond O5-H···N2 2.07 Å", "relative_energy_kj_per_mol": 7.43}
{"conformer": "4", "shape": "N2-C3-C4-O5 -62°; C3-C4-O5-H24 171°; C3-C4-C6-C7 25°; C8-C9-S10-H27 4°; C11-C12-C13-O14 108°; hydrogen bond O5-H···O14 1.97 Å", "relative_energy_kj_per_mol": 9.13}
{"conformer": "5", "shape": "N2-C3-C4-O5 -50°; C3-C4-O5-H24 22°; C3-C4-C6-C7 -100°; C8-C9-S10-H27 -173°; C11-C12-C13-O14 -98°; hydrogen bond O5-H···N2 2.19 Å; hydrogen bond O14-H···O5 1.96 Å", "relative_energy_kj_per_mol": 9.30}